## Geometry and vibrations, calculated (isolated molecules, Å, at the energy minimum)

### C#C[C@@H](NC(=O)c1ccccc1)c1ccccc1, C16H13NO

Harmonic vibrations (cm^-1): 16, 26, 38, 71, 80, 113, 142, 173, 200, 242, 297, 319, 366, 400, 410, 410, 421, 472, 485, 523, 595, 625, 626, 639, 654, 668, 676, 702, 712, 722, 774, 808, 818, 864, 867, 895, 944, 948, 996, 996, 1010, 1011, 1012, 1018, 1022, 1047, 1053, 1081, 1102, 1105, 1164, 1174, 1175, 1200, 1203, 1219, 1272, 1293, 1328, 1344, 1351, 1353, 1374, 1480, 1489, 1520, 1532, 1547, 1630, 1634, 1652, 1652, 1725, 2179, 3085, 3179, 3180, 3185, 3188, 3192, 3198, 3199, 3207, 3208, 3214, 3462, 3641
Zero-point energy: 154.1 kcal/mol
Entropy at 298.15 K (vibrations below 60 cm^-1 counted as 60): 524.9 J/(mol K)
Rotational constants (GHz): 0.723, 0.235, 0.206

31
C16H13NO
H 0.201 -1.195 4.873
H -0.381 2.236 -0.994
N -0.487 0.771 0.417
C 0.880 -0.912 4.081
C 1.275 0.160 1.955
H -0.665 -2.066 -4.910
C -1.972 -1.187 -3.452
C -0.973 0.436 -1.974
C -2.384 1.875 -0.508
H -0.646 0.046 2.928
H 1.313 -0.777 -4.165
H -2.840 -1.742 -3.778
C -3.499 2.261 -0.263
C -2.084 -0.285 -2.398
O 1.596 1.596 0.087
C -1.032 1.385 -0.788
H -3.039 -0.133 -1.914
H -4.476 2.619 -0.050
C 0.362 -0.645 -3.669
C 0.253 0.255 -2.616
C 0.401 -0.222 2.974
H 4.158 -1.076 3.239
C 2.631 -0.142 2.062
H -1.020 0.034 0.844
H 2.602 -1.764 5.035
H 3.294 0.182 1.272
C 2.231 -1.226 4.175
C 3.106 -0.838 3.164
C -0.750 -1.369 -4.089
C 0.828 0.907 0.740
H 1.115 0.816 -2.278

### CC(=O)[C@@H]1CCC[C@@]1(CS[C@H]1CCSC1)OC(=O)c1cncnn1, C16H21N3O3S2

Harmonic vibrations (cm^-1): 25, 36, 46, 55, 62, 68, 74, 80, 105, 109, 118, 152, 156, 171, 185, 189, 211, 242, 252, 262, 277, 291, 313, 361, 372, 381, 383, 409, 450, 478, 494, 498, 571, 613, 629, 637, 667, 697, 717, 744, 752, 756, 776, 781, 793, 799, 839, 865, 882, 894, 903, 910, 921, 930, 949, 970, 989, 993, 999, 1014, 1028, 1035, 1044, 1057, 1077, 1082, 1090, 1112, 1130, 1134, 1169, 1177, 1186, 1192, 1215, 1223, 1224, 1238, 1242, 1244, 1270, 1284, 1296, 1303, 1319, 1335, 1340, 1344, 1349, 1360, 1364, 1381, 1402, 1410, 1452, 1457, 1472, 1484, 1491, 1493, 1496, 1502, 1513, 1518, 1555, 1612, 1761, 1770, 3040, 3040, 3059, 3063, 3065, 3066, 3076, 3087, 3094, 3096, 3111, 3112, 3112, 3125, 3127, 3150, 3150, 3153, 3164, 3198, 3212
Zero-point energy: 227.1 kcal/mol
Entropy at 298.15 K (vibrations below 60 cm^-1 counted as 60): 677.9 J/(mol K)
Rotational constants (GHz): 0.333, 0.174, 0.141

45
C16H21N3O3S2
C -1.982 -2.316 0.554
C -0.044 -2.200 -3.163
H -2.259 0.373 0.058
H -1.275 -2.400 2.556
C 0.702 3.187 -1.198
O -0.751 3.343 2.233
C -0.690 2.668 -0.841
C 0.280 2.704 2.196
C -1.620 0.894 0.765
C 0.538 -1.263 -2.307
C -1.050 -1.824 1.655
C 0.385 -2.148 1.236
H 0.917 3.346 4.133
O -1.420 0.060 -2.168
S -1.327 -0.125 2.236
H -1.219 3.394 -0.224
N 2.538 -2.347 -2.416
O 0.280 0.422 -0.714
H 1.022 -2.293 2.105
N 1.817 -1.330 -1.957
C 1.224 2.644 3.365
H 2.547 -4.073 -3.509
H 0.686 4.237 -1.480
H -1.078 -2.106 -3.464
H -1.306 2.416 -1.699
C -0.402 1.469 0.056
H 1.755 3.865 0.593
C 1.930 -3.245 -3.188
H 1.341 1.108 1.270
H -3.023 -2.282 0.875
H -1.852 -4.071 -0.741
H -2.188 1.734 1.162
N 0.662 -3.223 -3.613
S 0.294 -3.703 0.279
H -1.884 -1.698 -0.339
C -1.531 -3.735 0.243
C 0.739 1.959 0.957
C 1.560 2.933 0.061
H 1.208 1.628 3.763
C -0.313 -0.169 -1.739
H 2.244 2.852 3.042
H 1.107 2.627 -2.040
H 0.813 -1.369 0.612
H -1.898 -4.437 0.990
H 2.523 2.497 -0.195

### NC(=O)CC(=O)c1cccc(CO)c1, C10H11NO3

Harmonic vibrations (cm^-1): 26, 34, 42, 48, 134, 142, 168, 186, 286, 305, 322, 362, 389, 417, 423, 491, 498, 526, 559, 603, 625, 683, 702, 719, 793, 816, 882, 906, 934, 959, 965, 987, 1009, 1016, 1054, 1078, 1111, 1126, 1164, 1193, 1204, 1224, 1274, 1316, 1318, 1352, 1372, 1376, 1421, 1475, 1491, 1513, 1523, 1633, 1634, 1653, 1726, 1773, 3031, 3090, 3097, 3169, 3184, 3187, 3192, 3207, 3587, 3726, 3834
Zero-point energy: 124.8 kcal/mol
Entropy at 298.15 K (vibrations below 60 cm^-1 counted as 60): 486.2 J/(mol K)
Rotational constants (GHz): 1.500, 0.345, 0.307

25
C10H11NO3
C 0.458 -2.208 0.028
O 2.190 -1.005 3.765
C -0.114 0.173 1.341
H -2.078 -0.032 -2.210
N -0.070 2.400 -3.201
H 2.723 -0.412 3.231
C -0.444 0.025 -0.011
H -0.256 3.046 -2.454
H 0.263 -1.440 4.094
O -1.019 2.304 -0.249
O -0.290 0.269 -3.941
H 0.554 0.281 3.844
H 0.693 -3.130 -0.483
C -1.047 1.182 -0.721
H -2.440 1.711 -2.213
H 0.703 2.569 -3.818
C -0.605 1.156 -3.174
C 0.824 -0.721 3.499
H -0.379 -1.287 -1.720
C -1.661 0.961 -2.091
C 0.766 -2.059 1.371
H -0.330 1.117 1.825
C 0.477 -0.865 2.042
C -0.159 -1.170 -0.668
H 1.244 -2.864 1.914

### N#Cc1ccc(/C=C/C=N/C(F)(F)F)cc1, C11H7F3N2

Harmonic vibrations (cm^-1): 19, 34, 48, 51, 107, 132, 172, 183, 224, 243, 334, 346, 405, 424, 456, 470, 478, 533, 555, 557, 620, 625, 656, 705, 733, 747, 836, 849, 856, 887, 900, 975, 990, 995, 1027, 1038, 1130, 1169, 1198, 1213, 1225, 1238, 1239, 1263, 1286, 1320, 1332, 1350, 1406, 1445, 1547, 1604, 1656, 1677, 1701, 2281, 3099, 3147, 3187, 3196, 3203, 3214, 3216
Zero-point energy: 99.7 kcal/mol
Entropy at 298.15 K (vibrations below 60 cm^-1 counted as 60): 501.0 J/(mol K)
Rotational constants (GHz): 2.552, 0.136, 0.132

23
C11H7F3N2
C 0.642 1.317 -0.182
C -1.001 -5.080 -0.122
C 0.445 -1.679 -0.521
C 1.555 4.860 -0.178
C -0.834 -3.659 -0.032
H 1.500 0.905 -0.695
C -1.616 -1.514 0.712
H -2.649 -3.363 1.074
C -0.375 0.561 0.265
C 0.637 2.752 0.016
N 1.611 3.464 -0.404
F 2.622 5.241 0.517
H 1.313 -1.222 -0.974
H -0.219 3.184 0.533
F 1.567 5.500 -1.345
H -2.356 -0.914 1.225
C 0.285 -3.050 -0.610
C -0.503 -0.889 0.142
H -1.193 1.060 0.775
C -1.787 -2.887 0.630
H 1.017 -3.655 -1.123
F 0.476 5.297 0.494
N -1.137 -6.228 -0.194

### N#Cc1ccc(/C=C/C=N\C(F)(F)F)cc1, C11H7F3N2

Harmonic vibrations (cm^-1): 22, 40, 50, 61, 124, 133, 150, 184, 250, 263, 322, 345, 405, 415, 454, 506, 508, 541, 556, 560, 599, 649, 656, 728, 734, 768, 836, 847, 849, 868, 885, 970, 979, 992, 1008, 1038, 1131, 1145, 1188, 1198, 1213, 1225, 1246, 1269, 1300, 1328, 1341, 1353, 1427, 1447, 1546, 1604, 1655, 1666, 1689, 2281, 3123, 3146, 3187, 3199, 3213, 3215, 3223
Zero-point energy: 99.9 kcal/mol
Entropy at 298.15 K (vibrations below 60 cm^-1 counted as 60): 498.5 J/(mol K)
Rotational constants (GHz): 1.750, 0.172, 0.161

23
C11H7F3N2
N 0.945 5.884 -0.929
H 1.514 0.307 -0.443
H 2.175 2.628 -0.894
F 1.837 -3.635 0.968
F 1.324 -5.575 0.206
C -1.068 3.160 -0.039
C 0.630 4.791 -0.711
C -0.974 -0.561 0.353
C 0.786 1.097 -0.328
C -0.523 0.800 0.074
C 0.989 -4.295 0.163
H -1.905 -2.908 0.880
C -0.242 -1.686 0.257
C 1.166 2.402 -0.584
N -0.364 -4.142 0.553
C -0.862 -2.962 0.576
H 0.793 -1.664 -0.050
F 1.217 -3.865 -1.088
H -2.009 -0.654 0.667
C -1.437 1.848 0.215
H -1.780 3.965 0.069
C 0.238 3.439 -0.442
H -2.450 1.629 0.527